Bond dissociation enthalpies, computed (gas phase, 298.15 K, ±0.5 kcal/mol)

**O=C(CC(F)(F)F)c1ccccc1**

bond: radicals formed; bond dissociation enthalpy (kcal/mol)
C-C: O=[C]c1ccccc1 + [CH2]C(F)(F)F; 83.2
C-C: [CH2]C(=O)c1ccccc1 + F[C](F)F; 91.7
C-C: O=[C]CC(F)(F)F + [c]1ccccc1 (phenyl radical); 98.2
C-H: O=C([CH]C(F)(F)F)c1ccccc1 + [H] (hydrogen atom); 98.4
C-H: O=C(CC(F)(F)F)c1[c]cccc1 + [H] (hydrogen atom); 111.6
C-H: O=C(CC(F)(F)F)c1c[c]ccc1 + [H] (hydrogen atom); 113.0
C-H: O=C(CC(F)(F)F)c1cc[c]cc1 + [H] (hydrogen atom); 113.0
C-F: O=C(C[C](F)F)c1ccccc1 + [F] (fluorine atom); 126.5

**Fc1cc(Cl)cc(C(F)(F)F)c1**

C-Cl: Fc1c[c]cc(C(F)(F)F)c1 + [Cl] (chlorine atom); 96.2
C-C: Fc1c[c]cc(Cl)c1 + F[C](F)F; 109.2
C-H: Fc1cc(Cl)[c]c(C(F)(F)F)c1 + [H] (hydrogen atom); 116.9
C-H: Fc1[c]c(Cl)cc(C(F)(F)F)c1 + [H] (hydrogen atom); 117.5
C-H: Fc1[c]c(C(F)(F)F)cc(Cl)c1 + [H] (hydrogen atom); 117.6
C-F: F[C](F)c1cc(F)cc(Cl)c1 + [F] (fluorine atom); 118.3
C-F: [F] (fluorine atom) + FC(F)(F)c1c[c]cc(Cl)c1; 125.8

**C=Cc1cnccc1C(F)(F)F**

C-H: C=[C]c1cnccc1C(F)(F)F + [H] (hydrogen atom); 102.1
C-C: C=Cc1[c]ccnc1 + F[C](F)F; 106.4
C-H: C=Cc1[c]nccc1C(F)(F)F + [H] (hydrogen atom); 106.7
C-H: C=Cc1cn[c]cc1C(F)(F)F + [H] (hydrogen atom); 108.4
C-H: [CH]=Cc1cnccc1C(F)(F)F + [H] (hydrogen atom); 111.3
C-H: C=Cc1cnc[c]c1C(F)(F)F + [H] (hydrogen atom); 114.5
C-C: [CH]=C (vinyl radical) + FC(F)(F)c1[c]cncc1; 116.4
C-F: C=Cc1cnccc1[C](F)F + [F] (fluorine atom); 118.7